Bonds broken and formed (calculated, gas phase, 298.15 K, bond dissociation enthalpies in kJ/mol, from a machine-learned potential, ±2 kJ/mol)

NC(=O)C(O)C(=O)OCC(F)(F)F + S (hydrogen sulfide) → O=C(OCC(F)(F)F)C(O)S + NC=O (formamide): ΔH 44.0 kJ/mol
  broken: C-C in NC(=O)C(O)C(=O)OCC(F)(F)F 300.2, S-H in S (hydrogen sulfide) 380.5
  formed: C-S in O=C(OCC(F)(F)F)C(O)S 244.1, C-H in NC=O (formamide) 392.6

NC(=O)C(O)C(=O)OCCl + [H][H] (hydrogen) → O (water) + NC(=O)CC(=O)OCCl: ΔH -83.8 kJ/mol
  broken: O-C in NC(=O)C(O)C(=O)OCCl 366.4, H-H in [H][H] (hydrogen) 435.4
  formed: O-H in O (water) 496.4, C-H in NC(=O)CC(=O)OCCl 389.2

NC(=O)COC(=O)C(O)C=O + OO (hydrogen peroxide) → O (water) + NC(=O)COC(=O)C(O)C(=O)O: ΔH -370.3 kJ/mol
  broken: H-C in NC(=O)COC(=O)C(O)C=O 383.7, O-O in OO (hydrogen peroxide) 209.5
  formed: H-O in O (water) 496.4, C-O in NC(=O)COC(=O)C(O)C(=O)O 467.1

NC(=O)COC(=O)C(O)c1ccccc1 + Br (hydrogen bromide) → NBr + O=CCOC(=O)C(O)c1ccccc1: ΔH 199.1 kJ/mol
  broken: N-C in NC(=O)COC(=O)C(O)c1ccccc1 427.9, Br-H in Br (hydrogen bromide) 364.7
  formed: N-Br in NBr 217.8, C-H in O=CCOC(=O)C(O)c1ccccc1 375.7